**Acidities, computed (gas phase, 298.15 K, machine-learned potential, ±1.8 kJ/mol)**

O=C(O)CC=CBr

ion formed: atom, deprotonation enthalpy (kJ/mol)
- O=C([O-])CC=CBr: O, 1417.6
- O=C(O)[CH-]C=CBr: C, 1444.4

O=C(O)CC=CCO

- O=C([O-])CC=CCO: O, 1391.7
- O=C(O)[CH-]C=CCO: C, 1453.9

O=C(O)CC=CF

- O=C([O-])CC=CF: O, 1425.9
- O=C(O)[CH-]C=CF: C, 1470.7

O=C(O)CC=C[N+](=O)[O-]

- O=C(O)[CH-]C=C[N+](=O)[O-]: C, 1363.3
- O=C([O-])CC=C[N+](=O)[O-]: O, 1381.8

O=CC=CB(O)O

- O=CC=CB([O-])O: O, 1453.0